A relaxed molecule: computed positions (Å); atoms in no particular order

| atom | x (Å) | y (Å) | z (Å) |
| --- | --- | --- | --- |
| C1 | -1.508 | 1.574 | 3.246 |
| C2 | -1.515 | -0.447 | 0.057 |
| H3 | -0.934 | 1.446 | -0.991 |
| C4 | -1.316 | 0.438 | -1.119 |
| C5 | 1.994 | -1.084 | -4.153 |
| C6 | -0.182 | 1.362 | 5.297 |
| C7 | 0.668 | -0.835 | -3.836 |
| N8 | 0.104 | 1.735 | 6.355 |
| H9 | -0.125 | -0.998 | -4.551 |
| C10 | -0.243 | -0.661 | 2.180 |
| C11 | 1.333 | -0.133 | -1.619 |
| H12 | 3.433 | -0.206 | -1.219 |
| H13 | -3.102 | -0.475 | -1.253 |
| C14 | 0.099 | -0.223 | 3.450 |
| H15 | -2.604 | 1.632 | 1.398 |
| H16 | 2.244 | -1.453 | -5.138 |
| H17 | 4.033 | -1.052 | -3.465 |
| O18 | -0.994 | -0.151 | -2.334 |
| C19 | -0.534 | 0.900 | 3.984 |
| C20 | -1.842 | 1.129 | 1.976 |
| C21 | 0.343 | -0.360 | -2.568 |
| H22 | -1.339 | -1.496 | -0.148 |
| C23 | 2.662 | -0.385 | -1.956 |
| C24 | -1.211 | 0.011 | 1.433 |
| H25 | -1.997 | 2.438 | 3.672 |
| N26 | -2.647 | 0.198 | -0.645 |
| C27 | 3.000 | -0.860 | -3.214 |
| H28 | 0.848 | -0.742 | 4.030 |
| H29 | 1.087 | 0.229 | -0.631 |
| H30 | 0.246 | -1.533 | 1.764 |

Bonds of each atom but hydrogen, with their lengths:
C1: C19 1.396, C20 1.387, H25 1.080
C2: C4 1.485, H22 1.083, C24 1.482, N26 1.480
C4: C2 1.485, H3 1.086, O18 1.388, N26 1.433
C5: C7 1.386, H16 1.081, C27 1.394
C6: N8 1.158, C19 1.436
C7: C5 1.386, H9 1.080, C21 1.393
N8: C6 1.158
C10: C14 1.386, C24 1.395, H30 1.083
C11: C21 1.390, C23 1.394, H29 1.081
C14: C10 1.386, C19 1.395, H28 1.080
O18: C4 1.388, C21 1.373
C19: C1 1.396, C6 1.436, C14 1.395
C20: C1 1.387, H15 1.081, C24 1.394
C21: C7 1.393, C11 1.390, O18 1.373
C23: C11 1.394, H12 1.082, C27 1.387
C24: C2 1.482, C10 1.395, C20 1.394
N26: C2 1.480, C4 1.433, H13 1.015
C27: C5 1.394, H17 1.080, C23 1.387

Triple bond: C6#N8
Aromatic bonds: C1:C19, C1:C20, C5:C7, C5:C27, C7:C21, C10:C14, C10:C24, C11:C21, C11:C23, C14:C19, C20:C24, C23:C27

SMILES: N#Cc1ccc([C@H]2N[C@@H]2Oc2ccccc2)cc1

Atoms in the order of the SMILES: N8, C6, C19, C1, C20, C24, C2, N26, C4, O18, C21, C7, C5, C27, C23, C11, C10, C14